# Computed bond lengths and angles of CC(=O)ON[C@@H](CCl)C(=O)O (isolated molecules, atoms numbered as in the SMILES, hydrogens last)

bond,length (Å)
C1-C2,1.495
C2=O3,1.201
C2-O4,1.358
O4-N5,1.442
N5-C6,1.455
C6-C7,1.518
C7-Cl8,1.781
C6-C9,1.531
C9=O10,1.199
C9-O11,1.335

angle,value (degrees)
C1-C2-O3,126.7
C1-C2-O4,110.6
O3-C2-O4,122.7
C2-O4-N5,112.2
O4-N5-C6,106.7
N5-C6-C7,116.6
N5-C6-C9,109.7
C7-C6-C9,109.9
C6-C7-Cl8,109.9
C6-C9-O10,122.5
C6-C9-O11,114.5
O10-C9-O11,122.9